Conformers (calculated, gas phase, atoms numbered as in the SMILES, hydrogens last, machine-learned potential, ±0.1 kcal/mol)

**COc1cn(C(=O)O)cn1**

conformer: shape | ΔE (kcal/mol)
1: C1-O2-C3-C4 179°; C4-N5-C6-O7 179°; N5-C6-O8-H15 180° | 0.00
2: C1-O2-C3-C4 -180°; C4-N5-C6-O7 0°; N5-C6-O8-H15 180° | 0.04
3: C1-O2-C3-C4 0°; C4-N5-C6-O7 0°; N5-C6-O8-H15 -180° | 0.24
4: C1-O2-C3-C4 0°; C4-N5-C6-O7 180°; N5-C6-O8-H15 -180° | 0.46
5: C1-O2-C3-C4 -180°; C4-N5-C6-O7 -179°; N5-C6-O8-H15 1° | 5.92

**COc1cn(C(F)(F)F)nc1[C@@](F)(OCC(C)(C)C)N1CCCN1**

1: C1-O2-C3-C4 115°; C4-N5-C6-F7 129°; N10-C11-C12-F13 156°; C11-C12-O14-C15 78°; C12-O14-C15-C16 -149° | 0.00
2: C1-O2-C3-C4 2°; C4-N5-C6-F7 93°; N10-C11-C12-F13 27°; C11-C12-O14-C15 -176°; C12-O14-C15-C16 -162° | 0.60
3: C1-O2-C3-C4 -2°; C4-N5-C6-F7 -141°; N10-C11-C12-F13 -21°; C11-C12-O14-C15 62°; C12-O14-C15-C16 167° | 1.29
4: C1-O2-C3-C4 -3°; C4-N5-C6-F7 -26°; N10-C11-C12-F13 4°; C11-C12-O14-C15 -67°; C12-O14-C15-C16 160° | 1.40
5: C1-O2-C3-C4 1°; C4-N5-C6-F7 -92°; N10-C11-C12-F13 136°; C11-C12-O14-C15 59°; C12-O14-C15-C16 173° | 3.34

**COc1cn(/C=C/c2ccoc2OC)c(OC)c1C#N**

1: C1-O2-C3-C4 0°; C4-N5-C6-C7 5°; C6-C7-C8-C9 1°; O11-C12-O13-C14 -20°; N5-C15-O16-C17 -179° | 0.00
2: C1-O2-C3-C4 0°; C4-N5-C6-C7 3°; C6-C7-C8-C9 -1°; O11-C12-O13-C14 -10°; N5-C15-O16-C17 179° | 0.02
3: C1-O2-C3-C4 0°; C4-N5-C6-C7 -2°; C6-C7-C8-C9 -179°; O11-C12-O13-C14 -1°; N5-C15-O16-C17 175° | 0.47
4: C1-O2-C3-C4 0°; C4-N5-C6-C7 -176°; C6-C7-C8-C9 0°; O11-C12-O13-C14 1°; N5-C15-O16-C17 176° | 2.18

**COc1cn(/C=C\c2ccoc2OC)c(OC)c1C#N**

1: C1-O2-C3-C4 -1°; C4-N5-C6-C7 -41°; C6-C7-C8-C9 144°; O11-C12-O13-C14 -30°; N5-C15-O16-C17 179° | 0.00
2: C1-O2-C3-C4 1°; C4-N5-C6-C7 46°; C6-C7-C8-C9 22°; O11-C12-O13-C14 16°; N5-C15-O16-C17 -175° | 0.44
3: C1-O2-C3-C4 0°; C4-N5-C6-C7 46°; C6-C7-C8-C9 21°; O11-C12-O13-C14 2°; N5-C15-O16-C17 -179° | 0.47
4: C1-O2-C3-C4 1°; C4-N5-C6-C7 7°; C6-C7-C8-C9 74°; O11-C12-O13-C14 -171°; N5-C15-O16-C17 -175° | 3.03

**COc1cnc(B(O)O)c(N(C)[C@@H](Br)N(C)C)c1**

1: C1-O2-C3-C4 179°; N5-C6-B7-O8 -5°; C6-B7-O8-H23 1°; C6-B7-O9-H24 -177°; C6-C10-N11-C12 -61°; hydrogen bond O8-H···N5 2.10 Å | 0.00
2: C1-O2-C3-C4 -178°; N5-C6-B7-O8 0°; C6-B7-O8-H23 1°; C6-B7-O9-H24 178°; C6-C10-N11-C12 -152°; hydrogen bond O8-H···N5 2.08 Å | 0.62
3: C1-O2-C3-C4 177°; N5-C6-B7-O8 179°; C6-B7-O8-H23 179°; C6-B7-O9-H24 0°; C6-C10-N11-C12 78°; hydrogen bond O9-H···N5 2.11 Å | 0.75
4: C1-O2-C3-C4 1°; N5-C6-B7-O8 178°; C6-B7-O8-H23 179°; C6-B7-O9-H24 0°; C6-C10-N11-C12 79°; hydrogen bond O9-H···N5 2.11 Å | 1.19

**COc1cnc(B(O)O)cc1NN**

1: C1-O2-C3-C4 0°; N5-C6-B7-O8 180°; C6-B7-O8-H18 180°; C6-B7-O9-H19 0°; C10-C11-N12-N13 20°; hydrogen bond O9-H···N5 2.20 Å | 0.00
2: C1-O2-C3-C4 2°; N5-C6-B7-O8 180°; C6-B7-O8-H18 -180°; C6-B7-O9-H19 0°; C10-C11-N12-N13 132°; hydrogen bond O9-H···N5 2.23 Å | 2.62
3: C1-O2-C3-C4 -89°; N5-C6-B7-O8 180°; C6-B7-O8-H18 -1°; C6-B7-O9-H19 0°; C10-C11-N12-N13 -19°; hydrogen bond O9-H···N5 2.17 Å | 4.87
4: C1-O2-C3-C4 3°; N5-C6-B7-O8 -179°; C6-B7-O8-H18 1°; C6-B7-O9-H19 0°; C10-C11-N12-N13 133°; hydrogen bond O9-H···N5 2.18 Å | 6.22
5: C1-O2-C3-C4 2°; N5-C6-B7-O8 179°; C6-B7-O8-H18 180°; C6-B7-O9-H19 180°; C10-C11-N12-N13 22° | 7.97